Computed geometry (isolated molecules, Å, at the energy minimum)

**CC[C@](C)(c1nc(/C=N/OC)sc1N(C)C)[C@@H](/C=N/O)C(=O)O, C14H22N4O4S**

Rotational constants (GHz): 0.315, 0.152, 0.140

45
C14H22N4O4S
O -3.6582 -1.9268 -2.0856
H -1.6807 1.6687 -1.7385
H 5.8483 3.4490 0.5547
H -2.6223 -0.0890 1.5034
H 0.7863 -2.8953 1.2539
H 0.6125 -0.3036 3.9097
N 3.8904 2.0944 -0.3240
H 6.4460 2.0525 -0.3765
H -2.7512 3.2803 -0.2304
H -3.0005 2.0521 1.0013
H 6.5506 3.6936 -1.0656
C 2.7323 1.9771 -0.8534
O 0.6709 -3.8265 -1.1693
C -1.4764 -0.9684 -1.6913
H -3.6042 -0.7438 0.1877
S 2.0291 0.2651 1.2364
H 1.5673 -3.9084 -1.5025
H -1.5273 -3.0342 -0.8015
H -0.8459 -1.3040 4.0770
H -0.9489 0.2878 3.3077
H -1.3640 2.5733 0.5897
O 4.7014 2.9170 -1.0858
C -0.2592 0.2039 0.0767
C -0.9139 -2.3048 -1.3225
H -3.2758 1.0895 -1.2839
H 2.4584 2.4760 -1.7774
C -2.3506 2.3553 0.1816
C 0.3784 -0.3286 1.1669
C -1.6660 -0.0465 -0.4342
C -2.2710 1.2909 -0.9047
H -3.7259 -0.6127 -3.9303
H 0.1513 -3.1408 2.8887
C 5.9638 3.0264 -0.4420
O -2.8664 -0.4158 -3.5350
N 0.2965 -2.5527 -1.6286
C 1.7284 1.1514 -0.2060
H -0.7745 -0.4652 -2.3540
C -2.5959 -0.6880 0.5953
H -2.2794 -1.6854 0.8806
C -0.3295 -0.5986 3.4277
N 0.5251 1.0326 -0.6934
H 1.6723 -2.2577 2.6587
C -2.7807 -1.1755 -2.4265
C 0.6744 -2.4427 2.2367
N -0.1153 -1.2220 2.1284

**CC[C@](C)(c1nc(/C=N/OC)sc1N(C)C)[C@@H](/C=N\O)C(=O)O, C14H22N4O4S**

Rotational constants (GHz): 0.397, 0.147, 0.139

45
C14H22N4O4S
H -2.5896 -0.6401 1.0759
H -0.2983 -3.7131 -0.2065
C -0.3931 2.3009 -2.1648
O 2.7466 2.1430 4.6239
H 2.0445 3.9678 5.3093
N 1.9694 2.1799 3.4781
H -2.9754 1.1643 -0.3607
H 3.6157 3.3951 5.9277
H 2.0876 0.1094 3.5600
N 0.6540 -0.3723 1.3870
S 0.2986 2.1308 0.9408
H 0.1461 -0.5843 -2.3110
C 1.7218 0.9982 3.0559
C 2.9817 3.4776 5.0505
O 2.2926 0.3214 -1.7682
O -1.0282 -2.0652 -3.7636
H 3.1186 0.8046 -1.6932
H -0.2499 3.2793 -1.6858
C 1.7662 -1.8430 -1.6856
N 2.7273 -1.0074 -1.6327
C -0.0876 -0.3023 0.2357
H 2.0792 -2.8747 -1.5949
H 3.4907 4.0431 4.2719
H -2.2364 -0.8383 -1.4615
H 1.0067 -2.7931 0.5664
C -0.2535 -2.6079 -2.8045
C 0.3013 -1.5622 -1.8639
N -1.1182 1.3686 -1.3079
C 0.9283 0.8164 1.8546
H 0.5784 1.8824 -2.4119
H -2.9996 2.0458 -1.8956
H -1.3405 -2.8023 -4.3050
C -2.4417 1.8859 -0.9740
C -0.4649 -1.5832 -0.4885
O -0.0479 -3.7927 -2.7331
H -2.7295 -2.3920 1.1379
H -0.9632 2.4479 -3.0807
C -0.3869 0.9740 -0.1734
C -1.9816 -1.6325 -0.7608
H -2.2046 -2.5803 -1.2578
H -0.5813 -2.8045 1.2905
H -3.8967 -1.4558 0.2177
C -0.0557 -2.8017 0.3390
H -2.3865 2.8369 -0.4280
C -2.8443 -1.5244 0.4910

**CC[C@](C)(c1nc[nH]n1)[C@H](S)Br, C7H12BrN3S**

Rotational constants (GHz): 0.780, 0.552, 0.382

24
C7H12BrN3S
Br 0.7441 1.3997 2.7126
N -1.5353 1.2984 -0.0568
H -3.6148 1.7711 0.1097
H 2.0559 -1.5426 0.6396
H -3.7440 -0.5361 1.2462
C 0.5554 -0.0569 0.2005
H 1.9254 -0.1986 -1.4594
C 0.0794 -1.0935 -2.1047
H 0.4224 -2.1967 0.4564
C -2.7916 1.0988 0.2768
C 1.2610 1.1642 0.8255
H 0.8929 2.0698 0.3554
H 0.6173 0.9467 -1.7021
H 0.3287 -2.1047 -1.7878
H 0.3155 -1.0108 -3.1645
C -0.9191 0.1601 0.3816
N -2.9232 -0.0948 0.8746
C 0.8555 -0.0465 -1.3170
H 3.2883 2.2884 1.1244
S 3.0512 1.0576 0.6604
H -0.9960 -0.9597 -1.9909
H 0.8552 -1.3326 1.9235
C 1.0010 -1.3637 0.8462
N -1.7250 -0.7175 0.9500

**CC[C@](C)(c1nc[nH]n1)[C@@H](S)Br, C7H12BrN3S**

Rotational constants (GHz): 0.737, 0.524, 0.443

24
C7H12BrN3S
H 1.6697 -1.9137 -1.1793
H -2.0877 -0.1117 1.1110
H 0.2028 0.5278 -2.7268
H 1.1033 -2.2249 1.1125
C -0.9542 -1.2508 -0.3453
H -1.3909 -0.8021 -1.2350
N -0.3189 1.6891 -0.9297
S 0.7355 -0.6879 -2.9224
H -2.9089 -1.5463 0.5044
C 1.0269 -1.1405 1.2047
H 2.0173 -0.7288 1.3771
H 0.2255 3.5724 1.5367
C 0.4036 -0.5696 -0.0695
C 1.3603 -0.8735 -1.2517
N 0.4659 1.5700 1.1847
C 0.1915 0.9098 0.0730
C -0.3400 2.8907 -0.3933
H -0.6730 3.7981 -0.8658
H 0.4153 -0.9055 2.0712
Br 3.0563 0.1211 -1.0283
H -1.6141 -1.7100 1.6828
C -1.9420 -1.1495 0.8096
N 0.1200 2.8361 0.8636
H -0.7644 -2.3004 -0.5844

**CC[C@H](C)[C@H](Cl)[C@@H]1SCSC[C@H]1N, C9H18ClNS2**

Rotational constants (GHz): 0.833, 0.369, 0.323

31
C9H18ClNS2
H 0.5311 -3.6712 -2.4579
C 0.0287 -0.2583 0.7388
C -1.0088 2.6374 1.4202
S -0.0852 1.4029 -1.4925
C -0.9359 0.5746 -0.1131
C 1.8900 -1.9351 0.9448
H -3.4769 1.4907 -0.4777
C 0.8466 2.6483 -0.5768
H 1.5653 2.1751 0.0921
H -0.4768 -2.8018 -0.3106
H -1.6191 -0.1109 -0.6182
H 2.3476 -1.2281 1.6381
S -0.1799 3.8168 0.3280
H 1.8227 -2.4828 -2.3130
H -0.2747 2.1965 2.0950
H -0.4433 -1.6187 -1.6065
Cl -0.9548 -1.1792 1.9517
N -2.8673 2.1911 -0.0761
H -1.6954 3.2376 2.0138
C 0.9485 -1.2195 -0.0184
C -1.8131 1.5620 0.6966
H 1.6669 -3.7728 -1.1216
H 1.3584 -2.6830 1.5319
H 1.5522 -0.5736 -0.6630
H -2.2940 0.9692 1.4753
H -2.4661 2.7192 -0.8420
C 1.1067 -3.0804 -1.7473
H 1.3980 3.2182 -1.3218
H 2.6910 -2.4320 0.4020
H 0.6491 0.3956 1.3500
C 0.1884 -2.1880 -0.9219